Electron affinities of radicals, calculated (gas phase, 298.15 K, ±2 kJ/mol)

{"radical": "CC(=O)CN[C](CCO)C(=O)O", "anion": "CC(=O)CN[C-](CCO)C(=O)O", "electron_affinity_kj_per_mol": 169}
{"radical": "CC(=O)[CH]NC(CCO)C(=O)O", "anion": "CC(=O)[CH-]NC(CCO)C(=O)O", "electron_affinity_kj_per_mol": 219}
{"radical": "[CH2]C(=O)CNC(CCO)C(=O)O", "anion": "[CH2-]C(=O)CNC(CCO)C(=O)O", "electron_affinity_kj_per_mol": 266}